## Enthalpies of isomers, computed (isolated molecules, 298.15 K)

### C10H16 (±0.009 eV)

isomer: enthalpy above the lowest of these (eV)
- C(=C/C1CC1)/CC1CCC1: 0.000
- C(=C\C1CC1)/CC1CCC1: 0.001

### C10H8BNO2 (±0.03 eV)

- N#Cc1ccc(C=C=CB(O)O)cc1: 0.000
- N#Cc1ccc(C#CCB(O)O)cc1: 0.098
- N#Cc1ccc([C@@H]2C=C2B(O)O)cc1: 0.876

### C14H16O3 (±0.03 eV)

- O=C(OC1CCCC1)[C@@H]1COc2ccccc21: 0.000
- CC(=O)OCC(=O)/C=C/CCc1ccccc1: 0.430

### C5H8N4O (±0.009 eV)

- OCC/C=C/n1ncnn1: 0.000
- OCC/C=C\n1ncnn1: 0.029

### C9H16N2S (±0.01 eV)

- C1C[C@@H]2CNC[C@H]3CNC[C@]32S1: 0.000
- C1C[C@@H]2CNC[C@@H]3CNC[C@]32S1: 0.128
- C1C[C@@H]2CNC[C@@H]3CNC[C@@]32S1: 0.158
- C1C[C@@H]2CNC[C@H]3CNC[C@@]32S1: 1.162

### C10H17NO (±0.01 eV)

- C=C(CO/C=C/N(C)C)C1CC1: 0.000
- C=C(CO/C=C\N(C)C)C1CC1: 0.014

### C8H13NS (±0.009 eV)

- CS[C@@H]1CCC[C@H](C#N)C1: 0.000
- CS[C@@H]1CCC[C@@H](C#N)C1: 0.001

### C7H11NO (±0.008 eV)

- C1CC1[C@@H]1N[C@H]1[C@H]1CO1: 0.000
- C1CC1[C@@H]1N[C@H]1[C@@H]1CO1: 0.031
- C1CC1[C@@H]1N[C@@H]1[C@H]1CO1: 0.090
- C1CC1[C@@H]1N[C@@H]1[C@@H]1CO1: 0.102